**Electron affinities of radicals, calculated (gas phase, 298.15 K, from a machine-learned potential, ±0.5 kcal/mol)**

radical: anion | electron affinity (kcal/mol)
- CN(C)CO[CH]C#N: CN(C)CO[CH-]C#N | 29.1
- CN(C)CO[CH]C(=O)O: CN(C)CO[CH-]C(=O)O | 34.6
- CN(C)COCC([O])=O: CN(C)COCC(=O)[O-] | 80.2
- CN(C)CO[CH]C(N)=O: CN(C)CO[CH-]C(N)=O | 27.9
- CN(C)COCC([NH])=O: CN(C)COCC([NH-])=O | 69.5